Calculated bonds broken and formed (isolated molecules, 298.15 K, bond dissociation enthalpies in kcal/mol, ±0.5 kcal/mol):

C=COCN(C)C + hydrogen bromide (Br) -> C=COCBr + dimethylamine (CNC): ΔH 7.4 kcal/mol
  broken: C-N in C=COCN(C)C 82.5, Br-H in hydrogen bromide (Br) 87.2
  formed: C-Br in C=COCBr 68.5, N-H in dimethylamine (CNC) 93.8